# Isomers, computed (gas phase, 298.15 K)

## C10H16OS (±2 kJ/mol)

{"isomer": "C1CC[C@]23CCS[C@H]2CO[C@@H]3C1", "relative_enthalpy_kj_per_mol": 0}
{"isomer": "C1CS[C@H]2CC[C@@H]3OCC[C@@]32C1", "relative_enthalpy_kj_per_mol": 7}
{"isomer": "O=C[C@]12CCC[C@H]1CCCCS2", "relative_enthalpy_kj_per_mol": 9}
{"isomer": "C1C[C@H]2[C@@H]3CCOC[C@H]3S[C@H]2C1", "relative_enthalpy_kj_per_mol": 13}
{"isomer": "C[S@](=O)C1=CCC[C@H]1C1CCC1", "relative_enthalpy_kj_per_mol": 195}

## C11H21N3O (±1 kJ/mol)

{"isomer": "Cc1ccc(CN)n1[C@H]([C@@H](C)O)N(C)C", "relative_enthalpy_kj_per_mol": 0}
{"isomer": "Cc1ccc(CN)n1[C@H]([C@H](C)O)N(C)C", "relative_enthalpy_kj_per_mol": 6}

## C14H11FO (±1.1 kJ/mol)

{"isomer": "C=C/C=C(\\C#CC)C(=O)c1ccc(F)cc1", "relative_enthalpy_kj_per_mol": 0}
{"isomer": "C=C/C=C(/C#CC)C(=O)c1ccc(F)cc1", "relative_enthalpy_kj_per_mol": 8}

## C9H11NO (±2 kJ/mol)

{"isomer": "CC(C)c1ccnc(C=O)c1", "relative_enthalpy_kj_per_mol": 0}
{"isomer": "OCc1cc(C2CC2)ccn1", "relative_enthalpy_kj_per_mol": 80}
{"isomer": "COc1cc(C2CC2)ccn1", "relative_enthalpy_kj_per_mol": 89}

## C11H20O (±0.9 kJ/mol)

{"isomer": "CC[C@H]1CCC(=O)[C@@H](C(C)C)C1", "relative_enthalpy_kj_per_mol": 0}
{"isomer": "CC[C@H]1CCC(=O)[C@H](C(C)C)C1", "relative_enthalpy_kj_per_mol": 6}

## C12H13ClO (±1 kJ/mol)

{"isomer": "CC(=O)C/C(C)=C\\c1ccc(Cl)cc1", "relative_enthalpy_kj_per_mol": 0}
{"isomer": "CC(=O)C/C(C)=C/c1ccc(Cl)cc1", "relative_enthalpy_kj_per_mol": 4}

## C9H14S2 (±0.9 kJ/mol)

{"isomer": "C=CC/C=C/S[C@H](C=C)SC", "relative_enthalpy_kj_per_mol": 0}
{"isomer": "C=CC/C=C\\S[C@H](C=C)SC", "relative_enthalpy_kj_per_mol": 0}

## C12H15P (±2 kJ/mol)

{"isomer": "CC#Cc1cccc(CP(C)C)c1", "relative_enthalpy_kj_per_mol": 0}
{"isomer": "CC#CCc1cccc(P(C)C)c1", "relative_enthalpy_kj_per_mol": 22}